Enthalpies of isomers, computed (gas phase, 298.15 K)

**C12H20F3N5O2S (±1.4 kJ/mol)**

isomer: ΔH relative to the lowest isomer listed (kJ/mol)
CS[C@H]1CCNC[C@H](/N=N/[C@]2(C(F)F)N[C@H]2C(=O)OCF)CN1: 0
CS[C@H]1CCNC[C@H](/N=N/[C@@]2(C(F)F)N[C@@H]2C(=O)OCF)CN1: 4

**C6H11FO2 (±1.7 kJ/mol)**

CC(C)C[C@H](F)C(=O)O: 0
CC(=O)OC(C)(C)CF: 12
COC(=O)[C@H](C)CCF: 34
CC[C@H](O)C(=O)CCF: 69
O[C@H](F)[C@H](O)CC1CC1: 122
COC/C=C/[C@H](O)CF: 193

**C15H26N4O3S (±1.4 kJ/mol)**

NC[C@]12CSCN[C@]1(OC(=O)C1NCCCN1)CCC[C@@H]2C=O: 0
NC[C@]12CSCN[C@]1(OC(=O)C1NCCCN1)CCC[C@H]2C=O: 3
NC[C@]12CSCN[C@@]1(OC(=O)C1NCCCN1)CCC[C@@H]2C=O: 5
NC[C@]12CSCN[C@@]1(OC(=O)C1NCCCN1)CCC[C@H]2C=O: 30

**C5H6BNO4 (±0.9 kJ/mol)**

N#CCOC(=O)/C=C\B(O)O: 0
N#CCOC(=O)/C=C/B(O)O: 10

**C15H15N5S (±4 kJ/mol)**

c1cc(CC[C@H]2CCc3sncc3C2)c2ncnnc2n1: 0
c1nnc(NCc2nncc3cc4c(cc23)CCCC4)s1: 4

**C10H9NO2S (±1 kJ/mol)**

N#CCC(=O)/C=C/[C@H](O)c1cccs1: 0
N#CCC(=O)/C=C\[C@H](O)c1cccs1: 5

**C7H14N2O (±0.8 kJ/mol)**

CC[C@H]1C(=O)N[C@@H]1N(C)C: 0
CC[C@H]1C(=O)N[C@H]1N(C)C: 8

**C5H7ClO (±0.7 kJ/mol)**

C/C(C=O)=C\CCl: 0
C/C(C=O)=C/CCl: 9